# Proton affinities, computed (gas phase, 298.15 K, ±2 kJ/mol)

## O=CC(=O)C1CCC1

| ion formed | atom | proton affinity (kJ/mol) |
| --- | --- | --- |
| O=CC(=[OH+])C1CCC1 | O | 797.7 |
| O=C(C=[OH+])C1CCC1 | O | 762.0 |

## C#CCCC(C=O)CCl

| ion formed | atom | proton affinity (kJ/mol) |
| --- | --- | --- |
| C#CCCC(C=[OH+])CCl | O | 810.2 |

## COC(=O)N1CCOC(C)C1

| ion formed | atom | proton affinity (kJ/mol) |
| --- | --- | --- |
| COC(=[OH+])N1CCOC(C)C1 | O | 875.9 |
| COC(=O)N1CC[OH+]C(C)C1 | O | 817.1 |
| C[OH+]C(=O)N1CCOC(C)C1 | O | 761.1 |

## CSc1cccc(C=CCC(C)C)c1

| ion formed | atom | proton affinity (kJ/mol) |
| --- | --- | --- |
| C[SH+]c1cccc(C=CCC(C)C)c1 | S | 853.4 |

## CSCN=CCOC(C)=O

| ion formed | atom | proton affinity (kJ/mol) |
| --- | --- | --- |
| CSC[NH+]=CCOC(C)=O | N | 933.1 |
| C[SH+]CN=CCOC(C)=O | S | 868.4 |

## N#Cc1cscc1C1CC1

| ion formed | atom | proton affinity (kJ/mol) |
| --- | --- | --- |
| [NH+]#Cc1cscc1C1CC1 | N | 823.9 |

## C=C(C)[SiH2]OC

| ion formed | atom | proton affinity (kJ/mol) |
| --- | --- | --- |
| C=C(C)[SiH2][OH+]C | O | 813.8 |

## C=CCN=CCSC

| ion formed | atom | proton affinity (kJ/mol) |
| --- | --- | --- |
| C=CC[NH+]=CCSC | N | 943.8 |
| C=CCN=CC[SH+]C | S | 854.0 |

## CSC1=NOCC1

| ion formed | atom | proton affinity (kJ/mol) |
| --- | --- | --- |
| CSC1=[NH+]OCC1 | N | 889.8 |
| CSC1=N[OH+]CC1 | O | 808.4 |
| C[SH+]C1=NOCC1 | S | 784.1 |

## C=CC(CSC)C(=O)NCC

| ion formed | atom | proton affinity (kJ/mol) |
| --- | --- | --- |
| C=CC(CSC)C(=[OH+])NCC | O | 933.7 |
| C=CC(C[SH+]C)C(=O)NCC | S | 892.7 |